Calculated enthalpies of isomers (isolated molecules, 298.15 K):

C14H11N3 (±0.03 eV):

isomer,relative enthalpy (eV)
N#Cc1ccc(N2C[C@H]2c2ccncc2)cc1,1.825
N#Cc1ccc(/C=N/Cc2ccncc2)cc1,1.217
c1cc(-c2ccc(-c3ccncc3)[nH]2)ccn1,0.543
c1cnnc(Cc2nccc3ccccc23)c1,1.173
C(=C\n1ccnc1)/c1cccc2cnccc12,0.990
C(=N\c1ccccc1)/c1ccc2nc[nH]c2c1,0.351
N#Cc1ccc([C@H]2CN2c2ccncc2)cc1,1.808
c1ccc2cc(Nc3ccncn3)ccc2c1,0.000

C6H8ClNO2 (±0.009 eV):

isomer,relative enthalpy (eV)
N#C[C@](O)(CCl)C[C@@H]1CO1,0.006
N#C[C@](O)(CCl)C[C@H]1CO1,0.000